Computed reaction enthalpies from bond strengths (isolated molecules, 298.15 K, bond dissociation enthalpies in kcal/mol, ±0.5 kcal/mol):

ClCCC#CC1CO1 + F (hydrogen fluoride) → FCCl + CC#CC1CO1 (propynyloxirane)
Broken: C-C in ClCCC#CC1CO1 76.6, F-H in F (hydrogen fluoride) 136.3
Formed: C-F in FCCl 109.7, C-H in CC#CC1CO1 (propynyloxirane) 90.7
ΔH = 212.9 - 200.4 = 12.5 kcal/mol

CC(Cl)CC(N)=O + ClCl (chlorine) → CC(Cl)Cl + NC(=O)CCl
Broken: C-C in CC(Cl)CC(N)=O 84.7, Cl-Cl in ClCl (chlorine) 57.8
Formed: C-Cl in CC(Cl)Cl 79.6, C-Cl in NC(=O)CCl 80.2
ΔH = 142.5 - 159.8 = -17.3 kcal/mol

C#CCCC(O)(O)S(C)=O + C (methane) → CO (methanol) + C#CCCC(O)S(C)=O
Broken: O-C in C#CCCC(O)(O)S(C)=O 96.7, C-H in C (methane) 104.7
Formed: O-C in CO (methanol) 91.8, C-H in C#CCCC(O)S(C)=O 93.0
ΔH = 201.4 - 184.8 = 16.6 kcal/mol